Computed forces (±0.009 eV/Å), one bond to hydrogen stretched or pressed. Atoms in the order of the SMILES, hydrogens last

molecule	bond	relaxed length (Å)	length (Å)	force on H, away from its neighbour (eV/Å)	energy above the relaxed shape (eV)
C=CCC(=O)C(=O)C1CC1	C2–H13	1.083	0.996	3.851	0.153
CC(C)[C@H](N)CCc1ccccc1	N5–H23	1.013	0.892	7.850	0.415
C=C/C=C(/CCl)C(=O)C=C	C2–H13	1.082	1.298	-4.188	0.555
COc1ccc(/C(=C\CC#N)C2CC2)cc1	C16–H31	1.080	0.950	6.720	0.384